Computed enthalpies of isomers (isolated molecules, 298.15 K)

**C14H13F4N3O3 (±1.4 kJ/mol)**

isomer: enthalpy above the lowest of these (kJ/mol)
CC(C)(C)c1cnc(O)c2c(F)c(/C=N/O)nc(OC(F)(F)F)c12: 0.0
CC(C)(C)c1cnc(O)c2c(F)c(/C=N\O)nc(OC(F)(F)F)c12: 5.3

**C6H7NO2S (±0.8 kJ/mol)**

N#CC/C(O)=C/C(=O)CS: 0.0
N#CC/C(O)=C\C(=O)CS: 38.5

**C12H13NO3 (±1.1 kJ/mol)**

C=CO[C@H](/C=C/C(=O)OC)c1ccncc1: 0.0
C=CO[C@H](/C=C\C(=O)OC)c1ccncc1: 0.4

**C11H15N (±0.9 kJ/mol)**

CC/C=C/c1cccc(CN)c1: 0.0
CC/C=C\c1cccc(CN)c1: 7.4

**C6H10BrNO (±0.8 kJ/mol)**

C=C[C@H](CO)N/C=C\Br: 0.0
C=C[C@H](CO)N/C=C/Br: 14.0

**C6H10O5S2 (±2 kJ/mol)**

CS(=O)(=O)COC(=S)CCC(=O)O: 0.0
COC(=O)COC(=S)CS(C)(=O)=O: 51.3
CS(=O)(=O)/C=C/C(=O)CS(C)(=O)=O: 119.1